# Enthalpies of homolysis, computed (isolated molecules, 298.15 K, from a machine-learned potential, ±0.5 kcal/mol)

## CS(=O)C1C=CC=CC1=O

bond: radicals formed, enthalpy of homolysis (kcal/mol)
C-S: C[S]=O + O=C1[CH]C=CC=C1, 23.3
C-S: [CH3] + O=[S]C1C=CC=CC1=O, 56.0
C-H: CS(=O)[C]1C=CC=CC1=O + [H], 68.4
C-H: [CH2]S(=O)C1C=CC=CC1=O + [H], 101.3
C-H: CS(=O)C1C=C[C]=CC1=O + [H], 110.5
C-H: CS(=O)C1[C]=CC=CC1=O + [H], 112.6
C-H: CS(=O)C1C=[C]C=CC1=O + [H], 112.6
C-H: CS(=O)C1C=CC=[C]C1=O + [H], 114.3

## C[Si](C)(C)C1C=CC=CC1=O

C-Si: C[Si](C)C + O=C1[CH]C=CC=C1, 65.6
C-H: C[Si](C)(C)[C]1C=CC=CC1=O + [H], 72.3
C-Si: [CH3] + C[Si](C)C1C=CC=CC1=O, 92.7
C-H: [CH2][Si](C)(C)C1C=CC=CC1=O + [H], 101.2
C-H: C[Si](C)(C)C1[C]=CC=CC1=O + [H], 109.7
C-H: C[Si](C)(C)C1C=C[C]=CC1=O + [H], 109.8
C-H: C[Si](C)(C)C1C=[C]C=CC1=O + [H], 112.9
C-H: C[Si](C)(C)C1C=CC=[C]C1=O + [H], 113.5

## N#CC1C=CC=CC1=O

C-H: N#C[C]1C=CC=CC1=O + [H], 64.5
C-C: [C]#N + O=C1[CH]C=CC=C1, 83.3
C-H: N#CC1C=C[C]=CC1=O + [H], 110.5
C-H: N#CC1[C]=CC=CC1=O + [H], 111.9
C-H: N#CC1C=[C]C=CC1=O + [H], 112.9
C-H: N#CC1C=CC=[C]C1=O + [H], 114.1

## N#CCC1C=CC=CC1=O

C-C: [CH2]C#N + O=C1[CH]C=CC=C1, 51.7
C-H: N#CC[C]1C=CC=CC1=O + [H], 66.6
C-H: N#C[CH]C1C=CC=CC1=O + [H], 93.7
C-H: N#CCC1C=C[C]=CC1=O + [H], 110.5
C-H: N#CCC1[C]=CC=CC1=O + [H], 111.4
C-H: N#CCC1C=[C]C=CC1=O + [H], 112.7
C-H: N#CCC1C=CC=[C]C1=O + [H], 114.2
C-C: [C]#N + [CH2]C1C=CC=CC1=O, 121.1

## NC(=O)C1C=CC=CC1=O

C-C: N[C]=O + O=C1[CH]C=CC=C1, 57.6
C-H: NC(=O)[C]1C=CC=CC1=O + [H], 66.0
C-N: [NH2] + O=[C]C1C=CC=CC1=O, 103.0
C-H: NC(=O)C1C=C[C]=CC1=O + [H], 110.6
C-H: NC(=O)C1[C]=CC=CC1=O + [H], 112.5
C-H: NC(=O)C1C=[C]C=CC1=O + [H], 112.9
C-H: NC(=O)C1C=CC=[C]C1=O + [H], 114.4
N-H: [NH]C(=O)C1C=CC=CC1=O + [H], 114.7

## NC1C=CC=CC1=O

C-H: N[C]1C=CC=CC1=O + [H], 54.2
C-N: [NH2] + O=C1[CH]C=CC=C1, 55.2
N-H: [NH]C1C=CC=CC1=O + [H], 100.2
C-H: NC1C=C[C]=CC1=O + [H], 110.3
C-H: NC1[C]=CC=CC1=O + [H], 111.6
C-H: NC1C=[C]C=CC1=O + [H], 112.4
C-H: NC1C=CC=[C]C1=O + [H], 113.0

## O=C(O)C1C=CC=CC1=O

C-C: O=[C]O + O=C1[CH]C=CC=C1, 60.8
C-H: O=C(O)[C]1C=CC=CC1=O + [H], 66.2
C-H: O=C(O)C1C=C[C]=CC1=O + [H], 111.0
C-O: O=[C]C1C=CC=CC1=O + [OH], 111.5
C-H: O=C(O)C1C=[C]C=CC1=O + [H], 113.2
C-H: O=C(O)C1[C]=CC=CC1=O + [H], 113.4
O-H: [O]C(=O)C1C=CC=CC1=O + [H], 113.6
C-H: O=C(O)C1C=CC=[C]C1=O + [H], 114.8

## O=C1C=CC=CC1C1CCC1

C-C: O=C1[CH]C=CC=C1 + [CH]1CCC1, 59.7
C-H: O=C1C=CC=C[C]1C1CCC1 + [H], 66.5
C-H: O=C1C=CC=CC1[C]1CCC1 + [H], 98.0
C-H: O=C1C=CC=CC1C1[CH]CC1 + [H], 100.0
C-H: O=C1C=CC=CC1C1C[CH]C1 + [H], 100.2
C-H: O=C1C=CC=[C]C1C1CCC1 + [H], 109.9
C-H: O=C1C=[C]C=CC1C1CCC1 + [H], 110.0
C-H: O=C1C=C[C]=CC1C1CCC1 + [H], 112.3
C-H: O=C1[C]=CC=CC1C1CCC1 + [H], 113.6